## Bond dissociation enthalpies (calculated, gas phase, 298.15 K, some bonds left out, ±0.5 kcal/mol)

### O=C(NC1CC1Sc1ccsc1)c1ccnnc1

| bond | radicals formed | bond dissociation enthalpy (kcal/mol) |
| --- | --- | --- |
| C-S | O=C(NC1[CH]C1)c1ccnnc1 + [S]c1ccsc1 | 78.4 |
| C-S | O=C(NC1CC1[S])c1ccnnc1 + [c]1ccsc1 | 89.3 |
| C-N | O=[C]c1ccnnc1 + [NH]C1CC1Sc1ccsc1 | 95.4 |
| C-H | O=C(NC1C[C]1Sc1ccsc1)c1ccnnc1 + [H] (hydrogen atom) | 100.4 |
| C-C | O=[C]NC1CC1Sc1ccsc1 + [c]1ccnnc1 | 101.0 |
| C-H | O=C(N[C]1CC1Sc1ccsc1)c1ccnnc1 + [H] (hydrogen atom) | 105.2 |
| C-H | O=C(NC1CC1Sc1ccsc1)c1[c]nncc1 + [H] (hydrogen atom) | 106.5 |
| C-N | [NH]C(=O)c1ccnnc1 + [CH]1CC1Sc1ccsc1 | 106.7 |
| C-H | O=C(NC1[CH]C1Sc1ccsc1)c1ccnnc1 + [H] (hydrogen atom) | 109.0 |
| C-H | O=C(NC1CC1Sc1ccsc1)c1c[c]nnc1 + [H] (hydrogen atom) | 109.2 |
| C-H | O=C(NC1CC1Sc1ccsc1)c1[c]cnnc1 + [H] (hydrogen atom) | 110.3 |
| C-H | O=C(NC1CC1Sc1[c]csc1)c1ccnnc1 + [H] (hydrogen atom) | 116.2 |
| C-H | O=C(NC1CC1Sc1c[c]sc1)c1ccnnc1 + [H] (hydrogen atom) | 117.9 |
| C-H | O=C(NC1CC1Sc1[c]scc1)c1ccnnc1 + [H] (hydrogen atom) | 119.0 |

### C=CCCC(=O)CC(C)C

| bond | radicals formed | bond dissociation enthalpy (kcal/mol) |
| --- | --- | --- |
| C-C | [CH2]C=C (allyl radical) + [CH2]C(=O)CC(C)C | 69.5 |
| C-C | [CH2]C(=O)CCC=C + C[CH]C (isopropyl radical) | 82.5 |
| C-C | [CH2]CC=C + CC(C)C[C]=O | 84.0 |
| C-C | C=CCC[C]=O + [CH2]C(C)C | 84.1 |
| C-H | C=C[CH]CC(=O)CC(C)C + [H] (hydrogen atom) | 85.3 |
| C-C | C=CCCC(=O)C[CH]C + [CH3] (methyl radical) | 88.5 |
| C-H | C=CC[CH]C(=O)CC(C)C + [H] (hydrogen atom) | 92.1 |
| C-H | C=CCCC(=O)[CH]C(C)C + [H] (hydrogen atom) | 92.3 |
| C-H | C=CCCC(=O)C[C](C)C + [H] (hydrogen atom) | 96.6 |
| C-C | [CH]=C (vinyl radical) + [CH2]CC(=O)CC(C)C | 100.8 |
| C-H | [CH2]C(C)CC(=O)CCC=C + [H] (hydrogen atom) | 101.9 |
| C-H | C=[C]CCC(=O)CC(C)C + [H] (hydrogen atom) | 107.7 |
| C-H | [CH]=CCCC(=O)CC(C)C + [H] (hydrogen atom) | 110.8 |

### NC(=O)C1CCC=CC1C(F)F

| bond | radicals formed | bond dissociation enthalpy (kcal/mol) |
| --- | --- | --- |
| C-C | NC(=O)C1[CH]C=CCC1 + F[CH]F | 79.1 |
| C-H | NC(=O)C1C[CH]C=CC1C(F)F + [H] (hydrogen atom) | 84.1 |
| C-H | NC(=O)C1CCC=C[C]1C(F)F + [H] (hydrogen atom) | 84.4 |
| C-C | N[C]=O + FC(F)C1[CH]CCC=C1 | 86.3 |
| C-H | NC(=O)[C]1CCC=CC1C(F)F + [H] (hydrogen atom) | 92.6 |
| C-H | NC(=O)C1[CH]CC=CC1C(F)F + [H] (hydrogen atom) | 99.4 |
| C-N | [NH2] (amino radical) + O=[C]C1CCC=CC1C(F)F | 99.7 |
| C-H | NC(=O)C1CCC=CC1[C](F)F + [H] (hydrogen atom) | 102.1 |
| C-H | NC(=O)C1CC[C]=CC1C(F)F + [H] (hydrogen atom) | 110.1 |
| C-H | NC(=O)C1CCC=[C]C1C(F)F + [H] (hydrogen atom) | 110.6 |
| N-H | [NH]C(=O)C1CCC=CC1C(F)F + [H] (hydrogen atom) | 112.5 |
| C-F | NC(=O)C1CCC=CC1[CH]F + [F] (fluorine atom) | 121.6 |

### COc1ccc(C[N+](=O)[O-])cc1

| bond | radicals formed | bond dissociation enthalpy (kcal/mol) |
| --- | --- | --- |
| C-N | [CH2]c1ccc(OC)cc1 + O=[N+][O-] | 48.7 |
| C-O | [CH3] (methyl radical) + [O]c1ccc(C[N+](=O)[O-])cc1 | 66.7 |
| C-H | COc1ccc([CH][N+](=O)[O-])cc1 + [H] (hydrogen atom) | 86.4 |
| C-H | [CH2]Oc1ccc(C[N+](=O)[O-])cc1 + [H] (hydrogen atom) | 98.0 |
| C-O | C[O] (methoxy radical) + O=[N+]([O-])Cc1cc[c]cc1 | 102.5 |
| C-C | COc1cc[c]cc1 + [CH2][N+](=O)[O-] | 104.0 |
| C-H | COc1[c]cc(C[N+](=O)[O-])cc1 + [H] (hydrogen atom) | 112.9 |
| C-H | COc1c[c]c(C[N+](=O)[O-])cc1 + [H] (hydrogen atom) | 113.2 |

### NC(=O)C1CCC2(C(=O)NC3CCCC3)CCOC2C1

| bond | radicals formed | bond dissociation enthalpy (kcal/mol) |
| --- | --- | --- |
| C-C | NC(=O)C1CC[C]2CCOC2C1 + O=[C]NC1CCCC1 | 86.5 |
| C-C | N[C]=O + O=C(NC1CCCC1)C12CC[CH]CC1OCC2 | 87.4 |
| C-H | NC(=O)C1CCC2(C(=O)NC3CCCC3)CCO[C]2C1 + [H] (hydrogen atom) | 91.5 |
| C-H | NC(=O)C1CCC2(C(=O)N[C]3CCCC3)CCOC2C1 + [H] (hydrogen atom) | 92.4 |
| C-H | NC(=O)[C]1CCC2(C(=O)NC3CCCC3)CCOC2C1 + [H] (hydrogen atom) | 93.1 |
| C-H | NC(=O)C1CCC2(C(=O)NC3CCCC3)C[CH]OC2C1 + [H] (hydrogen atom) | 94.9 |
| C-N | [NH]C(=O)C12CCOC1CC(C(N)=O)CC2 + [CH]1CCCC1 | 95.8 |
| C-H | NC(=O)C1[CH]CC2(C(=O)NC3CCCC3)CCOC2C1 + [H] (hydrogen atom) | 96.5 |
| C-H | NC(=O)C1CCC2(C(=O)NC3C[CH]CC3)CCOC2C1 + [H] (hydrogen atom) | 96.6 |
| C-H | NC(=O)C1C[CH]C2(C(=O)NC3CCCC3)CCOC2C1 + [H] (hydrogen atom) | 96.6 |
| C-H | NC(=O)C1CCC2(C(=O)NC3[CH]CCC3)CCOC2C1 + [H] (hydrogen atom) | 97.4 |
| C-N | NC(=O)C1CCC2([C]=O)CCOC2C1 + [NH]C1CCCC1 | 97.8 |
| C-H | NC(=O)C1[CH]C2OCCC2(C(=O)NC2CCCC2)CC1 + [H] (hydrogen atom) | 98.1 |
| C-H | NC(=O)C1CCC2(C(=O)NC3CCCC3)[CH]COC2C1 + [H] (hydrogen atom) | 98.6 |
| C-N | [NH2] (amino radical) + O=[C]C1CCC2(C(=O)NC3CCCC3)CCOC2C1 | 100.7 |
| N-H | NC(=O)C1CCC2(C(=O)[N]C3CCCC3)CCOC2C1 + [H] (hydrogen atom) | 106.3 |
| N-H | [NH]C(=O)C1CCC2(C(=O)NC3CCCC3)CCOC2C1 + [H] (hydrogen atom) | 113.7 |

### CS(=O)(=O)c1ncc[nH]1

| bond | radicals formed | bond dissociation enthalpy (kcal/mol) |
| --- | --- | --- |
| C-S | [CH3] (methyl radical) + O=[S](=O)c1ncc[nH]1 | 72.8 |
| C-S | C[S](=O)=O + [c]1ncc[nH]1 | 83.7 |
| N-H | CS(=O)(=O)C1=NC=C[N]1 + [H] (hydrogen atom) | 99.8 |
| C-H | [CH2]S(=O)(=O)c1ncc[nH]1 + [H] (hydrogen atom) | 103.2 |
| C-H | CS(=O)(=O)c1n[c]c[nH]1 + [H] (hydrogen atom) | 116.6 |
| C-H | CS(=O)(=O)c1nc[c][nH]1 + [H] (hydrogen atom) | 121.0 |